**Reaction enthalpies from bond strengths (computed, gas phase, 298.15 K, bond dissociation enthalpies in kcal/mol, machine-learned potential, ±0.6 kcal/mol)**

CSCC#CCCc1ccccc1 + N (ammonia) -> CSCC#CCN + Cc1ccccc1 (toluene); broken C-C in CSCC#CCCc1ccccc1 68.1, N-H in N (ammonia) 107.2; formed C-N in CSCC#CCN 73.3, C-H in Cc1ccccc1 (toluene) 89.5; ΔH 175.3 - 162.8 = 12.5 kcal/mol